# Bond dissociation enthalpies (calculated, gas phase, 298.15 K, some bonds left out, from a machine-learned potential, ±0.02 eV)

## CC(=O)Nc1cnnc(C(C)C)c1

bond	radicals formed	bond dissociation enthalpy (eV)
C-C	C[CH]c1cc(NC(C)=O)cnn1 + methyl radical, [CH3]	3.388
C-N	acetyl radical, C[C]=O + CC(C)c1cc([NH])cnn1	3.761
C-C	methyl radical, [CH3] + CC(C)c1cc(N[C]=O)cnn1	3.861
C-H	[CH2]C(=O)Nc1cnnc(C(C)C)c1 + hydrogen atom, [H]	4.313
C-C	CC(=O)Nc1c[c]nnc1 + isopropyl radical, C[CH]C	4.326
N-H	CC(=O)[N]c1cnnc(C(C)C)c1 + hydrogen atom, [H]	4.377
C-H	[CH2]C(C)c1cc(NC(C)=O)cnn1 + hydrogen atom, [H]	4.426
C-H	CC(=O)Nc1[c]nnc(C(C)C)c1 + hydrogen atom, [H]	4.634
C-N	CC([NH])=O + CC(C)c1c[c]cnn1	4.752
C-H	CC(=O)Nc1[c]c(C(C)C)nnc1 + hydrogen atom, [H]	4.846

## CC(=O)Nc1cnnc(C)c1

bond	radicals formed	bond dissociation enthalpy (eV)
C-N	acetyl radical, C[C]=O + Cc1cc([NH])cnn1	3.769
C-C	methyl radical, [CH3] + Cc1cc(N[C]=O)cnn1	3.862
C-H	[CH2]c1cc(NC(C)=O)cnn1 + hydrogen atom, [H]	4.000
C-H	[CH2]C(=O)Nc1cnnc(C)c1 + hydrogen atom, [H]	4.251
N-H	CC(=O)[N]c1cnnc(C)c1 + hydrogen atom, [H]	4.390
C-C	CC(=O)Nc1c[c]nnc1 + methyl radical, [CH3]	4.424
C-H	CC(=O)Nc1[c]nnc(C)c1 + hydrogen atom, [H]	4.637
C-N	CC([NH])=O + Cc1c[c]cnn1	4.758
C-H	CC(=O)Nc1[c]c(C)nnc1 + hydrogen atom, [H]	4.866

## CC(=O)Nc1cnon1

bond	radicals formed	bond dissociation enthalpy (eV)
C-N	acetyl radical, C[C]=O + [NH]c1cnon1	3.773
C-C	methyl radical, [CH3] + O=[C]Nc1cnon1	3.941
C-H	[CH2]C(=O)Nc1cnon1 + hydrogen atom, [H]	4.258
N-H	CC(=O)[N]c1cnon1 + hydrogen atom, [H]	4.489
C-N	CC([NH])=O + [c]1cnon1	5.104
C-H	CC(=O)Nc1[c]non1 + hydrogen atom, [H]	5.228